Calculated isomers (gas phase, 298.15 K):

C6H14NO2P (±1.9 kJ/mol)

isomer: ΔH relative to the lowest isomer listed (kJ/mol)
CP(C)(=O)CCCC(N)=O: 0
CP(C)[C@]1(CO)COCN1: 303

C12H20ClN3O3S (±1.3 kJ/mol)

N[C@]1(N[C@H]2CC[C@@H]3OC[C@H]23)C[C@H](S)CN[C@@]1(Cl)C(=O)O: 0
N[C@]1(N[C@H]2CC[C@H]3OC[C@H]32)C[C@H](S)CN[C@@]1(Cl)C(=O)O: 10
N[C@]1(N[C@H]2CC[C@@H]3OC[C@H]23)C[C@H](S)CN[C@]1(Cl)C(=O)O: 9
N[C@]1(N[C@H]2CC[C@H]3OC[C@H]32)C[C@@H](S)CN[C@]1(Cl)C(=O)O: 0

C7H16O2Si (±0.8 kJ/mol)

O[C@H]([SiH3])[C@H](O)CC1CCC1: 0
O[C@@H](CC1CCC1)[C@H](O)[SiH3]: 2

C6H11NO3 (±0.8 kJ/mol)

CC(=O)O[C@H]1CO[C@@H](N)C1: 0
CC(=O)O[C@H]1CO[C@H](N)C1: 1

C3H5NO2 (±1.2 kJ/mol)

C/C=C\ON=O: 263
N#CCCOO: 249
COC(=O)C=N: 0
NCC(=O)C=O: 30
O/C=C\C=N\O: 144
C=CC[N+](=O)[O-]: 274
N#C[C@H](O)CO: 20
C[C@H](C=O)N=O: 213

C6H13N3O3S (±1 kJ/mol)

CC(=O)NCNC(=O)[C@H](N)[S@](C)=O: 0
CC(=O)NCNC(=O)[C@H](N)[S@@](C)=O: 0

C4H5N3O4 (±0.9 kJ/mol)

N[C@H]1C(=O)NC(=O)[C@@H]1[N+](=O)[O-]: 0
N[C@H]1C(=O)NC(=O)[C@H]1[N+](=O)[O-]: 1

C5H7NSi (±0.7 kJ/mol)

C#C/N=C\C=C/[SiH3]: 12
C#C/N=C/C=C/[SiH3]: 0
C#C/N=C/C=C\[SiH3]: 8
C#C/N=C\C=C\[SiH3]: 4